Pair of linked rings of single atoms of O, O24, calculated

Start (Å):
O (2.75, -0.03, 0.02); O (2.20, 1.15, -0.06); O (1.24, 2.14, -0.09); O (-0.04, 2.67, -0.06); O (-1.36, 2.40, -0.03); O (-2.17, 1.28, -0.09); O (-2.51, -0.04, -0.11); O (-2.25, -1.19, -0.05); O (-1.23, -2.35, -0.01); O (0.05, -2.52, 0.05); O (1.22, -2.15, 0.03); O (2.22, -1.18, 0.02); O (5.44, 0.00, 0.06); O (4.87, 0.02, 1.28); O (4.02, -0.08, 2.32); O (2.67, 0.01, 2.51); O (1.31, -0.09, 2.41); O (0.49, 0.02, 1.13); O (0.14, -0.05, 0.05); O (0.44, -0.00, -1.26); O (1.35, 0.01, -2.25); O (2.71, -0.01, -2.51); O (3.98, 0.06, -2.21); O (4.91, 0.02, -1.43)

Relaxed: 4 O3 and 6 O2
Energy released: 1105 kcal/mol, ±2%

Relaxed positions (Å):
O 3.81 -0.76 -0.52
O 3.43 0.45 -0.39
O 0.82 2.26 -0.26
O 1.31 3.05 0.51
O -2.15 2.99 0.60
O -3.22 2.43 0.51
O -4.49 -0.56 0.44
O -4.13 -1.71 0.56
O -1.50 -3.45 0.45
O -0.28 -3.74 0.70
O 0.59 -3.37 -0.14
O 3.05 -1.65 -0.03
O 6.50 0.37 0.58
O 6.00 1.01 1.56
O 4.99 0.48 2.13
O 1.89 0.81 2.60
O 2.08 -0.35 2.87
O -0.40 -0.59 0.91
O -1.32 -0.14 0.28
O 0.98 -0.56 -1.96
O 1.04 0.45 -2.73
O 2.18 0.75 -3.20
O 5.29 1.19 -3.33
O 5.98 0.76 -2.44

* * *

Spiral of single atoms of Al and O, Al14O15

Start (Å):
O (-0.50, 1.17, 0.01); Al (-2.06, -0.11, -0.02); O (-1.59, -1.95, 0.06); Al (0.12, -3.01, 0.11); O (2.18, -2.55, 0.06); Al (3.68, -1.14, 0.06); O (4.12, 0.80, 0.02); Al (3.44, 2.76, -0.06); O (1.85, 4.29, -0.01); Al (0.09, 4.89, 0.08); O (-1.93, 4.78, -0.02); Al (-3.69, 3.86, -0.04); O (-5.19, 2.41, -0.04); Al (-5.89, 0.47, 0.03); O (-5.88, -1.61, 0.00); Al (-5.29, -3.62, -0.12); O (-4.04, -5.19, -0.10); Al (-2.32, -6.28, -0.00); O (-0.27, -6.84, 0.01); Al (1.79, -6.98, 0.01); O (3.69, -6.30, -0.01); Al (5.32, -5.08, 0.04); O (6.76, -3.65, -0.02); Al (7.60, -1.70, -0.01); O (7.85, 0.40, -0.02); Al (7.70, 2.37, 0.03); O (7.14, 4.23, 0.03); Al (5.88, 6.00, 0.06); O (4.52, 7.44, -0.05)

Relaxed: Al14O15
Energy released: 4577 kJ/mol, ±2%

* * *

Spiral of single atoms of Cl, Na and O, Na9Cl11O9

Start (Å):
O -0.45 1.09 -0.08
O -1.80 -0.06 0.04
Cl -1.58 -1.86 0.04
Na 0.26 -2.84 0.07
Cl 2.03 -2.54 0.03
Na 3.50 -1.15 0.03
O 3.72 0.83 -0.05
Cl 3.23 2.58 0.04
O 1.79 4.03 -0.00
O 0.05 4.68 -0.11
O -1.86 4.62 0.01
O -3.60 3.74 0.05
Na -4.86 2.17 0.03
Na -5.62 0.41 0.01
Na -5.64 -1.58 0.01
Na -5.03 -3.51 -0.01
Na -3.86 -5.05 0.03
Cl -2.07 -5.94 -0.08
Cl -0.25 -6.56 -0.09
Na 1.69 -6.61 0.04
O 3.59 -5.95 0.04
Cl 5.09 -4.75 0.02
Cl 6.53 -3.53 0.00
Na 7.35 -1.65 -0.01
Cl 7.48 0.32 -0.07
O 7.43 2.21 0.02
Cl 6.71 4.17 -0.08
Cl 5.67 5.62 0.04
Cl 4.42 7.09 -0.03

Relaxed: Na9Cl9O7, O2 and Cl2
Energy released: 45.9 eV, ±2%

Heated to 2200 K, 1.5 ps at each temperature: Na9Cl9O5, 2 O2 and Cl2

* * *

Spring of single atoms of Be and O, Be12O13

Start (Å):
O 2.71 0.03 -0.04
Be 2.04 1.51 0.41
O 0.69 2.46 0.68
Be -0.85 2.35 1.02
O -2.14 1.43 1.49
Be -2.53 -0.24 1.70
O -1.94 -1.71 2.06
Be -0.43 -2.55 2.34
O 1.12 -2.19 2.92
Be 2.40 -1.11 3.17
O 2.51 0.47 3.46
Be 1.84 1.86 3.80
O 0.19 2.57 4.20
Be -1.22 2.20 4.51
O -2.37 0.92 4.81
Be -2.49 -0.65 5.15
O -1.57 -2.00 5.49
Be 0.01 -2.57 5.90
O 1.56 -2.19 6.19
Be 2.31 -0.75 6.55
O 2.38 0.97 6.94
Be 1.40 2.15 7.30
O -0.18 2.60 7.51
Be -1.67 2.09 7.97
O -2.55 0.58 8.32

Relaxed: Be12O13
Energy released: 2525 kJ/mol, ±2%

* * *

Table of single atoms of B and N, B18N4

Start (Å):
B -3.58 -2.41 0.02
B -1.88 -2.36 -0.03
B -0.10 -2.36 0.02
B 1.50 -2.33 0.03
B 3.25 -2.39 -0.01
B 3.69 -1.07 0.07
B 3.66 0.63 -0.01
B 3.53 2.55 0.00
B 1.86 2.38 0.03
B 0.19 2.31 0.02
B -1.46 2.43 -0.10
B -3.20 2.41 0.05
B -3.63 1.06 0.03
B -3.52 -0.72 0.09
N -3.53 -2.43 -1.83
N -3.53 -2.40 -3.62
B -3.51 2.44 -1.78
B -3.61 2.27 -3.65
N 3.69 -2.28 -1.69
N 3.47 -2.45 -3.60
B 3.59 2.42 -1.67
B 3.61 2.40 -3.48

Relaxed: B18N4
Energy released: 3578 kJ/mol, ±2%

Relaxed positions (Å):
B (-3.78, -2.47, -1.29); B (-2.20, -2.54, -1.51); B (-0.66, -2.29, -1.65); B (0.19, -0.98, -1.30); B (1.67, -0.34, -1.68); B (2.57, 0.96, -1.51); B (2.73, 2.39, -0.37); B (3.70, 3.55, 0.55); B (2.37, 3.13, 1.21); B (1.21, 2.37, 0.51); B (-0.29, 1.87, 0.16); B (-1.79, 1.58, 0.00); B (-2.48, 0.23, -0.40); B (-3.34, -1.08, -0.81); N (-4.93, -3.25, -1.57); N (-5.83, -3.87, -1.77); B (-0.76, 0.36, -0.49); B (-1.42, -1.03, -0.98); N (2.44, -1.33, -2.56); N (3.00, -2.04, -3.19); B (4.32, 3.02, -0.77); B (3.80, 1.86, -1.69)

Heated to 2200 K, 1.5 ps at each temperature: B18 and 2 N2

* * *

Table of single atoms of C and N, C18N4

Start (Å):
C -2.95 -1.83 0.13
C -1.58 -1.90 0.03
C -0.11 -1.94 -0.08
C 1.20 -1.97 0.01
C 2.56 -1.92 -0.01
C 2.80 -0.84 -0.00
C 2.95 0.60 0.03
C 2.84 1.93 0.05
C 1.46 1.98 0.10
C 0.13 1.86 0.02
C -1.24 1.95 0.05
C -2.62 1.83 0.13
C -2.89 0.90 0.07
C -2.96 -0.52 0.03
N -2.93 -1.89 -1.47
N -2.84 -1.84 -2.90
C -2.98 1.94 -1.37
C -2.92 1.87 -2.88
N 2.86 -1.97 -1.39
N 2.91 -1.99 -2.94
C 2.94 1.92 -1.39
C 2.76 1.95 -2.94

Relaxed: C18N2 and N2
Energy released: 3816 kJ/mol, ±2%

Heated to 2200 K, 1.5 ps at each temperature: C18 and 2 N2 (nitrogen)